## Geometry and vibrations of CCO[C@H]1C[C@H](C(=O)N[C@@H]2CCCCOC2)CO1, C13H23NO4 (computed, gas phase, Å, at the energy minimum)

41
CCO[C@H]1C[C@H](C(=O)N[C@@H]2CCCCOC2)CO1
C -0.6062 0.7747 -2.4118
H -2.8237 -0.1566 -0.6450
C -1.6082 1.8924 -2.5942
H 0.4975 -4.0019 1.9718
C -0.3970 -0.9556 -0.5846
H 2.9831 -3.2298 1.4178
C 0.2687 -2.9416 1.8293
H 0.2929 -1.1436 3.0335
C 1.8396 -2.4637 3.7729
O -2.7110 1.5257 -1.8056
H 1.8051 -2.3283 4.8556
H -2.8695 3.9568 -2.0268
O -1.0158 -1.9029 -1.0464
H -0.9181 -0.0945 -2.9891
C -1.8421 4.2246 -2.2794
H 3.1530 -2.0811 0.0820
H -2.3734 5.7193 -3.7294
H 3.9164 -1.9727 3.4426
H -0.7740 -2.8847 1.5152
C -0.7594 0.4775 -0.9164
C 2.9312 -1.5364 3.2473
H -2.4081 1.3385 0.2334
H 0.4013 1.0705 -2.6909
H -0.7251 5.0986 -3.8972
O 2.8233 -1.2041 1.8713
H 0.9945 -3.0966 -0.1739
O -1.0069 3.0784 -2.1405
C -1.7533 4.8251 -3.6681
H -1.9823 2.0123 -3.6122
C 2.6006 -2.2969 0.9962
H 2.8819 -0.5774 3.7606
C 1.1181 -2.4189 0.6722
H 1.1101 -0.3069 0.6476
H -0.1460 1.1735 -0.3456
H 2.1155 -3.5076 3.6075
C -2.2490 0.7668 -0.6803
H -0.3037 -2.5701 3.8510
C 0.4616 -2.2162 3.1594
H -2.1011 4.1266 -4.4277
H -1.4892 4.9369 -1.5360
N 0.6688 -1.1101 0.2340

Harmonic vibrations (cm^-1): 12, 28, 35, 46, 54, 76, 82, 130, 160, 165, 194, 217, 233, 246, 286, 296, 304, 359, 362, 386, 451, 479, 489, 539, 555, 561, 613, 698, 741, 766, 773, 796, 814, 830, 858, 878, 884, 911, 928, 929, 953, 959, 968, 1008, 1016, 1027, 1038, 1059, 1088, 1092, 1102, 1109, 1117, 1145, 1147, 1152, 1181, 1193, 1210, 1219, 1221, 1249, 1265, 1287, 1303, 1309, 1322, 1326, 1334, 1343, 1355, 1365, 1376, 1386, 1394, 1397, 1403, 1407, 1410, 1420, 1421, 1422, 1486, 1488, 1493, 1496, 1498, 1506, 1510, 1519, 1523, 1526, 1542, 1732, 3007, 3026, 3032, 3035, 3038, 3043, 3050, 3057, 3067, 3072, 3073, 3079, 3083, 3084, 3090, 3095, 3099, 3100, 3119, 3121, 3132, 3148, 3633
Zero-point energy: 952.6 kJ/mol
Entropy at 298.15 K (vibrations below 60 cm^-1 counted as 60): 580.1 J/(mol K)
Rotational constants (GHz): 0.958, 0.160, 0.152